**Bonds broken and formed (computed, gas phase, 298.15 K, bond dissociation enthalpies in kcal/mol, from a machine-learned potential, ±0.5 kcal/mol)**

CCOC1CCC1 + F (hydrogen fluoride) -> CF (fluoromethane) + COC1CCC1 (methoxycyclobutane)
Broken: C-C in CCOC1CCC1 87.3, F-H in F (hydrogen fluoride) 136.3
Formed: C-F in CF (fluoromethane) 110.3, C-H in COC1CCC1 (methoxycyclobutane) 96.2
ΔH = 223.6 - 206.5 = 17.1 kcal/mol